**Conformers (computed, gas phase, atoms numbered as in the SMILES, hydrogens last, ±0.1 kcal/mol)**

C=CO[C@H](/C=C\c1ccc(N)cc1)OC(C)=O:

conformer: shape, ΔE (kcal/mol)
- 1: C1-C2-O3-C4 -171°; C2-O3-C4-C5 -164°; O3-C4-C5-C6 100°; C5-C6-C7-C8 144°; C9-C10-N11-H26 -157°, 0.00
- 2: C1-C2-O3-C4 -169°; C2-O3-C4-C5 -167°; O3-C4-C5-C6 -166°; C5-C6-C7-C8 139°; C9-C10-N11-H26 -27°, 0.54
- 3: C1-C2-O3-C4 2°; C2-O3-C4-C5 -165°; O3-C4-C5-C6 -159°; C5-C6-C7-C8 -48°; C9-C10-N11-H26 26°, 1.22
- 4: C1-C2-O3-C4 -175°; C2-O3-C4-C5 59°; O3-C4-C5-C6 -166°; C5-C6-C7-C8 -36°; C9-C10-N11-H26 26°, 1.86

C=CO[C@H](/C=C/c1ccc(N)cc1)c1ccco1:

- 1: C1-C2-O3-C4 -2°; C2-O3-C4-C5 -164°; O3-C4-C5-C6 125°; C5-C6-C7-C8 3°; C9-C10-N11-H27 -157°, 0.00
- 2: C1-C2-O3-C4 1°; C2-O3-C4-C5 -77°; O3-C4-C5-C6 134°; C5-C6-C7-C8 -12°; C9-C10-N11-H27 27°, 0.31
- 3: C1-C2-O3-C4 0°; C2-O3-C4-C5 -165°; O3-C4-C5-C6 122°; C5-C6-C7-C8 -9°; C9-C10-N11-H27 27°, 0.41
- 4: C1-C2-O3-C4 9°; C2-O3-C4-C5 -82°; O3-C4-C5-C6 -5°; C5-C6-C7-C8 -166°; C9-C10-N11-H27 -26°, 0.90
- 5: C1-C2-O3-C4 0°; C2-O3-C4-C5 -79°; O3-C4-C5-C6 -117°; C5-C6-C7-C8 1°; C9-C10-N11-H27 27°, 1.17

C=CO[C@H](/C=C\c1ccc(N)cc1)c1ccco1:

- 1: C1-C2-O3-C4 0°; C2-O3-C4-C5 -79°; O3-C4-C5-C6 131°; C5-C6-C7-C8 42°; C9-C10-N11-H27 156°, 0.00
- 2: C1-C2-O3-C4 0°; C2-O3-C4-C5 -77°; O3-C4-C5-C6 132°; C5-C6-C7-C8 -140°; C9-C10-N11-H27 158°, 0.01
- 3: C1-C2-O3-C4 -1°; C2-O3-C4-C5 -164°; O3-C4-C5-C6 99°; C5-C6-C7-C8 -36°; C9-C10-N11-H27 -26°, 0.60
- 4: C1-C2-O3-C4 175°; C2-O3-C4-C5 -70°; O3-C4-C5-C6 130°; C5-C6-C7-C8 -141°; C9-C10-N11-H27 157°, 1.70

C=CO[C@H](/C=C/c1ccc(OC)cc1)CCl:

- 1: C1-C2-O3-C4 1°; C2-O3-C4-C5 -77°; O3-C4-C5-C6 136°; C5-C6-C7-C8 -5°; C9-C10-O11-C12 179°, 0.00
- 2: C1-C2-O3-C4 8°; C2-O3-C4-C5 -82°; O3-C4-C5-C6 -5°; C5-C6-C7-C8 -170°; C9-C10-O11-C12 1°, 0.06
- 3: C1-C2-O3-C4 0°; C2-O3-C4-C5 -76°; O3-C4-C5-C6 137°; C5-C6-C7-C8 -169°; C9-C10-O11-C12 -180°, 0.25
- 4: C1-C2-O3-C4 2°; C2-O3-C4-C5 -159°; O3-C4-C5-C6 126°; C5-C6-C7-C8 176°; C9-C10-O11-C12 1°, 1.25
- 5: C1-C2-O3-C4 6°; C2-O3-C4-C5 -80°; O3-C4-C5-C6 -11°; C5-C6-C7-C8 -10°; C9-C10-O11-C12 179°, 1.33

C=CO[C@H](/C=C/c1ccc(OC)cc1)CO:

- 1: C1-C2-O3-C4 2°; C2-O3-C4-C5 -78°; O3-C4-C5-C6 137°; C5-C6-C7-C8 -173°; C9-C10-O11-C12 180°, 0.00
- 2: C1-C2-O3-C4 7°; C2-O3-C4-C5 -80°; O3-C4-C5-C6 -10°; C5-C6-C7-C8 -165°; C9-C10-O11-C12 180°, 0.22
- 3: C1-C2-O3-C4 170°; C2-O3-C4-C5 -78°; O3-C4-C5-C6 -7°; C5-C6-C7-C8 -166°; C9-C10-O11-C12 180°, 0.81
- 4: C1-C2-O3-C4 1°; C2-O3-C4-C5 -75°; O3-C4-C5-C6 145°; C5-C6-C7-C8 -171°; C9-C10-O11-C12 -180°, 0.93
- 5: C1-C2-O3-C4 -1°; C2-O3-C4-C5 -158°; O3-C4-C5-C6 138°; C5-C6-C7-C8 -9°; C9-C10-O11-C12 -1°, 1.79

C=CO[C@H](/C=C\c1ccc(OC)cc1)CO:

- 1: C1-C2-O3-C4 -1°; C2-O3-C4-C5 -77°; O3-C4-C5-C6 131°; C5-C6-C7-C8 43°; C9-C10-O11-C12 -2°, 0.00
- 2: C1-C2-O3-C4 175°; C2-O3-C4-C5 -72°; O3-C4-C5-C6 132°; C5-C6-C7-C8 -142°; C9-C10-O11-C12 -180°, 0.13
- 3: C1-C2-O3-C4 2°; C2-O3-C4-C5 -157°; O3-C4-C5-C6 99°; C5-C6-C7-C8 145°; C9-C10-O11-C12 0°, 0.99
- 4: C1-C2-O3-C4 2°; C2-O3-C4-C5 -73°; O3-C4-C5-C6 -15°; C5-C6-C7-C8 -45°; C9-C10-O11-C12 179°, 2.05